**Computed reaction energies (isolated molecules, 298.15 K, machine-learned potential, ±0.5 kcal/mol)**

reaction: type | ΔH (kcal/mol) | Gibbs energy of reaction (kcal/mol) | log10 K
COC=CCC(=O)O + O → COC(O)CCC(=O)O: addition of water to the C=C bond | -17.7 | -5.6 | 4.1
COC=CCN + Cl → COC(Cl)CCN: addition of hydrogen chloride to the C=C bond | -16.9 | -6.5 | 4.8